## Electron affinities of radicals, computed (gas phase, 298.15 K, ±0.6 kcal/mol)

{"radical": "N#C[C](N)C(=O)OCCc1ccccc1", "anion": "N#C[C-](N)C(=O)OCCc1ccccc1", "electron_affinity_kcal_per_mol": 49.6}
{"radical": "N#CC([NH])C(=O)OCCc1ccccc1", "anion": "N#CC([NH-])C(=O)OCCc1ccccc1", "electron_affinity_kcal_per_mol": 48.6}
{"radical": "[C]#Cc1cccc2ccc(Br)cc12", "anion": "[C-]#Cc1cccc2ccc(Br)cc12", "electron_affinity_kcal_per_mol": 78.8}
{"radical": "C[Si](C)(C)C1=CC=C(Cc2ccccc2)[N]1", "anion": "C[Si](C)(C)c1ccc(Cc2ccccc2)[n-]1", "electron_affinity_kcal_per_mol": 57.1}
{"radical": "[CH2]C(=O)C(=O)CN", "anion": "[CH2-]C(=O)C(=O)CN", "electron_affinity_kcal_per_mol": 56.0}
{"radical": "CC(=O)C(=O)[CH]N", "anion": "CC(=O)C(=O)[CH-]N", "electron_affinity_kcal_per_mol": 35.7}
{"radical": "CC(=O)C(=O)C[NH]", "anion": "CC(=O)C(=O)C[NH-]", "electron_affinity_kcal_per_mol": 42.5}
{"radical": "N#Cc1nnnn1C(=O)c1cc([O])nc2nc(F)ccc12", "anion": "N#Cc1nnnn1C(=O)c1cc([O-])nc2nc(F)ccc12", "electron_affinity_kcal_per_mol": 96.8}